Calculated conformers (gas phase, atoms numbered as in the SMILES, hydrogens last, ±0.1 kcal/mol)

CO[C@H](Cc1ccc(C(F)(F)F)cc1)C(=O)O:

conformer: shape, energy above the lowest (kcal/mol)
1: C1-O2-C3-C4 -81°; O2-C3-C4-C5 -60°; C3-C4-C5-C6 -92°; C7-C8-C9-F10 -93°; O2-C3-C15-O16 177°; hydrogen bond O17-H···O2 1.89 Å, 0.00
2: C1-O2-C3-C4 -112°; O2-C3-C4-C5 63°; C3-C4-C5-C6 -91°; C7-C8-C9-F10 -35°; O2-C3-C15-O16 180°; hydrogen bond O17-H···O2 1.89 Å, 0.21
3: C1-O2-C3-C4 -167°; O2-C3-C4-C5 67°; C3-C4-C5-C6 -82°; C7-C8-C9-F10 -29°; O2-C3-C15-O16 12°, 0.25
4: C1-O2-C3-C4 -167°; O2-C3-C4-C5 -71°; C3-C4-C5-C6 -107°; C7-C8-C9-F10 -88°; O2-C3-C15-O16 6°, 0.40
5: C1-O2-C3-C4 -167°; O2-C3-C4-C5 66°; C3-C4-C5-C6 -84°; C7-C8-C9-F10 34°; O2-C3-C15-O16 -159°, 0.70

CO[C@H](Cc1ccc(Cl)cc1)C(=O)O:

1: C1-O2-C3-C4 -80°; O2-C3-C4-C5 -59°; C3-C4-C5-C6 -91°; O2-C3-C12-O13 177°; C3-C12-O14-H25 1°; hydrogen bond O14-H···O2 1.89 Å, 0.00
2: C1-O2-C3-C4 -155°; O2-C3-C4-C5 -62°; C3-C4-C5-C6 -92°; O2-C3-C12-O13 -166°; C3-C12-O14-H25 1°; hydrogen bond O14-H···O2 2.00 Å, 0.11
3: C1-O2-C3-C4 -111°; O2-C3-C4-C5 64°; C3-C4-C5-C6 -91°; O2-C3-C12-O13 -180°; C3-C12-O14-H25 -1°; hydrogen bond O14-H···O2 1.89 Å, 0.15
4: C1-O2-C3-C4 -167°; O2-C3-C4-C5 67°; C3-C4-C5-C6 -82°; O2-C3-C12-O13 12°; C3-C12-O14-H25 -179°, 0.34
5: C1-O2-C3-C4 -165°; O2-C3-C4-C5 -67°; C3-C4-C5-C6 -100°; O2-C3-C12-O13 -170°; C3-C12-O14-H25 177°, 0.73

COC[C@H](C(=O)O)C1CC1:

1: C1-O2-C3-C4 174°; O2-C3-C4-C5 -64°; C3-C4-C5-O6 -47°; C4-C5-O7-H17 178°; C3-C4-C8-C9 -86°, 0.00
2: C1-O2-C3-C4 173°; O2-C3-C4-C5 -65°; C3-C4-C5-O6 -45°; C4-C5-O7-H17 179°; C3-C4-C8-C9 76°, 0.88
3: C1-O2-C3-C4 -179°; O2-C3-C4-C5 59°; C3-C4-C5-O6 -123°; C4-C5-O7-H17 -179°; C3-C4-C8-C9 -81°, 0.90
4: C1-O2-C3-C4 -179°; O2-C3-C4-C5 65°; C3-C4-C5-O6 140°; C4-C5-O7-H17 5°; C3-C4-C8-C9 -85°; hydrogen bond O7-H···O2 1.81 Å, 1.02
5: C1-O2-C3-C4 -178°; O2-C3-C4-C5 -175°; C3-C4-C5-O6 -37°; C4-C5-O7-H17 179°; C3-C4-C8-C9 150°, 1.52

COC[C@H](C(=O)O)[S@@](C)=O:

1: C1-O2-C3-C4 -167°; O2-C3-C4-C5 73°; C3-C4-C5-O6 10°; C4-C5-O7-H17 6°; C3-C4-S8-C9 79°; hydrogen bond O7-H···O10 1.72 Å, 0.00
2: C1-O2-C3-C4 73°; O2-C3-C4-C5 162°; C3-C4-C5-O6 16°; C4-C5-O7-H17 10°; C3-C4-S8-C9 63°; hydrogen bond O7-H···O10 1.66 Å, 0.41
3: C1-O2-C3-C4 173°; O2-C3-C4-C5 58°; C3-C4-C5-O6 150°; C4-C5-O7-H17 0°; C3-C4-S8-C9 -157°; hydrogen bond O7-H···O2 1.75 Å, 1.38
4: C1-O2-C3-C4 179°; O2-C3-C4-C5 -65°; C3-C4-C5-O6 -141°; C4-C5-O7-H17 -3°; C3-C4-S8-C9 -159°; hydrogen bond O7-H···O2 1.77 Å, 2.44
5: C1-O2-C3-C4 175°; O2-C3-C4-C5 55°; C3-C4-C5-O6 -130°; C4-C5-O7-H17 -179°; C3-C4-S8-C9 -162°, 2.61